Reaction enthalpies from bond strengths (calculated, isolated molecules, 298.15 K, bond dissociation enthalpies in kcal/mol, machine-learned potential, ±0.7 kcal/mol)

CS(=O)(=O)C(CC=O)Cc1ccc([N+](=O)[O-])cc1 + Br -> O=[N+]([O-])c1ccc(CBr)cc1 + CS(=O)(=O)CCC=O: ΔH 7.4 kcal/mol
  broken: C-C in CS(=O)(=O)C(CC=O)Cc1ccc([N+](=O)[O-])cc1 78.0, Br-H in Br 87.2
  formed: C-Br in O=[N+]([O-])c1ccc(CBr)cc1 57.0, C-H in CS(=O)(=O)CCC=O 100.8